Conformers (calculated, gas phase, atoms numbered as in the SMILES, hydrogens last, machine-learned potential, ±0.4 kJ/mol)

**COC(=O)c1cc[nH]c1Cl**

{"conformer": "1", "shape": "C1-O2-C3-O4 0°; O2-C3-C5-C6 0°", "energy_above_the_lowest_kj_per_mol": 0.0}
{"conformer": "2", "shape": "C1-O2-C3-O4 0°; O2-C3-C5-C6 180°", "energy_above_the_lowest_kj_per_mol": 0.3}

16
COC(=O)c1cc[nH]c1Cl conformer 1, 0.0 kJ/mol
C -1.518 -2.610 -0.703
O -1.190 -1.245 -0.431
C 0.107 -1.044 -0.125
O 0.922 -1.933 -0.079
C 0.373 0.370 0.135
C -0.554 1.456 0.094
C 0.131 2.597 0.403
N 1.444 2.251 0.632
C 1.595 0.912 0.473
Cl 3.118 0.197 0.698
H -1.318 -3.229 0.167
H -2.576 -2.612 -0.941
H -0.935 -2.980 -1.542
H -1.600 1.378 -0.140
H -0.191 3.619 0.479
H 2.191 2.873 0.880

16
COC(=O)c1cc[nH]c1Cl conformer 2, 0.3 kJ/mol
C 2.770 0.462 1.323
O 1.583 -0.139 0.799
C 0.717 0.734 0.258
O 0.915 1.924 0.209
C -0.490 0.089 -0.261
C -1.561 0.805 -0.876
C -2.517 -0.101 -1.234
N -2.072 -1.350 -0.862
C -0.852 -1.243 -0.275
Cl -0.075 -2.649 0.282
H 3.356 -0.357 1.723
H 2.520 1.174 2.105
H 3.314 0.976 0.535
H -1.586 1.870 -1.018
H -3.469 0.023 -1.715
H -2.555 -2.219 -0.992

**COC(=O)c1ccc(B(O)O)cn1**

{"conformer": "1", "shape": "C1-O2-C3-O4 0°; O2-C3-C5-C6 180°; C7-C8-B9-O10 -180°; C8-B9-O10-H19 -180°; C8-B9-O11-H20 180°", "energy_above_the_lowest_kj_per_mol": 0.0}
{"conformer": "2", "shape": "C1-O2-C3-O4 0°; O2-C3-C5-C6 0°; C7-C8-B9-O10 0°; C8-B9-O10-H19 -180°; C8-B9-O11-H20 -180°", "energy_above_the_lowest_kj_per_mol": 5.6}
{"conformer": "3", "shape": "C1-O2-C3-O4 -167°; O2-C3-C5-C6 -145°; C7-C8-B9-O10 0°; C8-B9-O10-H19 -180°; C8-B9-O11-H20 180°", "energy_above_the_lowest_kj_per_mol": 29.6}

**COC(=O)c1ccc(Br)c(N)c1OC**

{"conformer": "1", "shape": "C1-O2-C3-O4 -1°; O2-C3-C5-C6 -29°; C8-C10-N11-H20 23°; C10-C12-O13-C14 -90°", "energy_above_the_lowest_kj_per_mol": 0.0}
{"conformer": "2", "shape": "C1-O2-C3-O4 -1°; O2-C3-C5-C6 155°; C8-C10-N11-H20 23°; C10-C12-O13-C14 -87°", "energy_above_the_lowest_kj_per_mol": 2.7}
{"conformer": "3", "shape": "C1-O2-C3-O4 1°; O2-C3-C5-C6 30°; C8-C10-N11-H20 170°; C10-C12-O13-C14 93°", "energy_above_the_lowest_kj_per_mol": 5.2}

**COC(=O)c1ccc(C#C[C@]2(Br)CCN(C#N)C2)c(S(C)(=O)=O)c1**

{"conformer": "1", "shape": "C1-O2-C3-O4 0°; O2-C3-C5-C6 -1°; C8-C19-S20-C21 -69°", "energy_above_the_lowest_kj_per_mol": 0.0}
{"conformer": "2", "shape": "C1-O2-C3-O4 0°; O2-C3-C5-C6 -180°; C8-C19-S20-C21 -69°", "energy_above_the_lowest_kj_per_mol": 0.1}
{"conformer": "3", "shape": "C1-O2-C3-O4 0°; O2-C3-C5-C6 -179°; C8-C19-S20-C21 -69°", "energy_above_the_lowest_kj_per_mol": 1.4}
{"conformer": "4", "shape": "C1-O2-C3-O4 0°; O2-C3-C5-C6 -180°; C8-C19-S20-C21 -70°", "energy_above_the_lowest_kj_per_mol": 3.3}
{"conformer": "5", "shape": "C1-O2-C3-O4 0°; O2-C3-C5-C6 3°; C8-C19-S20-C21 72°", "energy_above_the_lowest_kj_per_mol": 4.4}

**COC(=O)c1ccc(C(=O)[C@H]2C[C@](Cl)(O[C@@H](C)Br)CN2)cc1**

{"conformer": "1", "shape": "C1-O2-C3-O4 0°; O2-C3-C5-C6 -179°; C7-C8-C9-O10 -172°; C8-C9-C11-C12 71°; C12-C13-O15-C16 61°; hydrogen bond N20-H···O10 2.13 Å", "energy_above_the_lowest_kj_per_mol": 0.0}
{"conformer": "2", "shape": "C1-O2-C3-O4 0°; O2-C3-C5-C6 -178°; C7-C8-C9-O10 10°; C8-C9-C11-C12 69°; C12-C13-O15-C16 62°; hydrogen bond N20-H···O10 2.13 Å", "energy_above_the_lowest_kj_per_mol": 0.1}
{"conformer": "3", "shape": "C1-O2-C3-O4 -1°; O2-C3-C5-C6 179°; C7-C8-C9-O10 169°; C8-C9-C11-C12 -175°; C12-C13-O15-C16 60°", "energy_above_the_lowest_kj_per_mol": 8.7}
{"conformer": "4", "shape": "C1-O2-C3-O4 0°; O2-C3-C5-C6 -179°; C7-C8-C9-O10 -6°; C8-C9-C11-C12 -178°; C12-C13-O15-C16 62°", "energy_above_the_lowest_kj_per_mol": 9.1}
{"conformer": "5", "shape": "C1-O2-C3-O4 0°; O2-C3-C5-C6 -180°; C7-C8-C9-O10 8°; C8-C9-C11-C12 70°; C12-C13-O15-C16 -174°; hydrogen bond N20-H···O10 2.14 Å", "energy_above_the_lowest_kj_per_mol": 12.0}

**COC(=O)c1ccc(C(=O)[C@H]2C[C@@](Cl)(O[C@@H](C)Br)CN2)cc1**

{"conformer": "1", "shape": "C1-O2-C3-O4 0°; O2-C3-C5-C6 180°; C7-C8-C9-O10 6°; C8-C9-C11-C12 67°; C12-C13-O15-C16 173°; hydrogen bond N20-H···O10 2.10 Å", "energy_above_the_lowest_kj_per_mol": 0.0}
{"conformer": "2", "shape": "C1-O2-C3-O4 0°; O2-C3-C5-C6 -1°; C7-C8-C9-O10 163°; C8-C9-C11-C12 -168°; C12-C13-O15-C16 171°", "energy_above_the_lowest_kj_per_mol": 6.1}
{"conformer": "3", "shape": "C1-O2-C3-O4 0°; O2-C3-C5-C6 -180°; C7-C8-C9-O10 -170°; C8-C9-C11-C12 69°; C12-C13-O15-C16 -179°; hydrogen bond N20-H···O10 2.15 Å", "energy_above_the_lowest_kj_per_mol": 6.9}
{"conformer": "4", "shape": "C1-O2-C3-O4 0°; O2-C3-C5-C6 1°; C7-C8-C9-O10 -178°; C8-C9-C11-C12 175°; C12-C13-O15-C16 -67°", "energy_above_the_lowest_kj_per_mol": 13.7}
{"conformer": "5", "shape": "C1-O2-C3-O4 0°; O2-C3-C5-C6 2°; C7-C8-C9-O10 -172°; C8-C9-C11-C12 171°; C12-C13-O15-C16 -66°", "energy_above_the_lowest_kj_per_mol": 13.9}